Conformers, computed (gas phase, atoms numbered as in the SMILES, hydrogens last, ±0.4 kJ/mol):

CSCC=C=CN

conformer,shape,energy above the lowest (kJ/mol)
1,C1-S2-C3-C4 66°; S2-C3-C4-C5 -111°; C5-C6-N7-H15 18°,0.00
2,C1-S2-C3-C4 65°; S2-C3-C4-C5 -113°; C5-C6-N7-H15 142°,0.50
3,C1-S2-C3-C4 -170°; S2-C3-C4-C5 -115°; C5-C6-N7-H15 -17°,7.49
4,C1-S2-C3-C4 -170°; S2-C3-C4-C5 -114°; C5-C6-N7-H15 142°,7.78
5,C1-S2-C3-C4 -67°; S2-C3-C4-C5 -113°; C5-C6-N7-H15 17°,8.11

C[Si](C)(C)C=C=CCc1ccc(Cl)cc1

conformer,shape,energy above the lowest (kJ/mol)
1,C1-Si2-C5-C6 -126°; C6-C7-C8-C9 10°; C7-C8-C9-C10 94°,0.00
2,C1-Si2-C5-C6 14°; C6-C7-C8-C9 -83°; C7-C8-C9-C10 -82°,5.83

C[Si](C)(C)CC=C=CC1CCC1

conformer,shape,energy above the lowest (kJ/mol)
1,C1-Si2-C5-C6 -168°; Si2-C5-C6-C7 -102°; C7-C8-C9-C10 -83°,0.00
2,C1-Si2-C5-C6 -177°; Si2-C5-C6-C7 -98°; C7-C8-C9-C10 128°,0.13
3,C1-Si2-C5-C6 176°; Si2-C5-C6-C7 99°; C7-C8-C9-C10 2°,0.34
4,C1-Si2-C5-C6 -62°; Si2-C5-C6-C7 -118°; C7-C8-C9-C10 -44°,3.57
5,C1-Si2-C5-C6 178°; Si2-C5-C6-C7 98°; C7-C8-C9-C10 -54°,4.40